**Geometry, computed (isolated molecules, Å, at the energy minimum)**

19
C9H9Cl
C -1.024 1.590 -1.737
H 2.174 0.208 -0.508
C 1.683 0.219 1.581
H 2.638 0.624 1.883
Cl -1.703 -0.957 3.322
H -1.728 -1.231 0.508
C 0.723 -0.065 2.545
C -0.729 0.426 -2.310
H -0.946 0.287 -3.364
C 1.422 -0.017 0.236
C 0.196 -0.542 -0.169
C -0.768 -0.827 0.796
H -1.474 2.388 -2.309
C -0.495 -0.588 2.135
H -0.769 -1.619 -1.738
H 0.817 -1.021 -2.151
C -0.104 -0.760 -1.624
H 0.912 0.110 3.594
H -0.826 1.776 -0.690

Structure: C=CCc1cccc(Cl)c1

28
C14H8ClFN2O2
H -1.823 0.704 -1.500
H -2.135 -2.813 -3.948
C -1.673 -2.275 -3.132
C -0.028 -2.155 -1.305
H 1.249 3.211 0.014
C 1.499 3.733 2.092
C 0.230 1.864 1.320
F -0.841 0.480 2.883
C -1.481 -0.292 -1.734
H 0.166 2.025 4.695
C -0.460 -0.852 -0.986
O 1.072 -0.574 0.815
C 0.946 -3.069 -0.810
C -0.069 1.541 2.637
C -2.079 -1.001 -2.794
C 0.413 2.303 3.682
Cl 2.486 5.112 1.747
C -0.641 -2.837 -2.371
N -0.025 -4.046 -2.443
N 0.934 -4.192 -1.502
O -0.306 1.132 0.279
C 0.195 -0.134 0.125
H -0.204 -4.801 -3.077
H 1.592 4.023 4.212
H -2.874 -0.530 -3.354
C 1.206 3.413 3.410
C 1.019 2.966 1.039
H 1.632 -2.938 0.006

Structure: O=C(Oc1cc(Cl)ccc1F)c1cccc2[nH]ncc12

31
C9H17FN2O2
H -0.765 1.891 -2.188
C 0.511 1.051 0.163
H -1.350 -0.373 -2.983
H -1.751 0.500 1.696
O 2.991 1.283 -2.527
C -1.216 -0.469 -0.839
C -0.806 -1.087 2.643
H -1.656 -1.465 -0.763
C -0.215 -0.296 0.319
H -2.029 0.249 -0.702
C -0.987 -0.259 1.615
O -2.649 -0.234 3.819
N 2.273 0.593 -1.487
C -0.589 -0.251 -2.212
H -2.466 0.482 4.431
H -1.771 -1.938 4.178
H 0.481 1.311 -3.279
H 1.326 2.443 -1.202
F -0.394 2.082 0.436
H 2.887 0.695 -0.684
H 1.533 -1.305 1.122
H 0.178 -1.003 -2.404
H -0.065 -1.876 2.642
H 1.369 -1.447 -0.625
C 0.815 -1.423 0.308
C 1.064 1.380 -1.225
N -1.467 -1.018 3.886
H 3.117 0.598 -3.186
H 1.299 1.125 0.919
H 0.311 -2.382 0.437
C 0.020 1.142 -2.306

Structure: C[C@]1(/C=C/NO)CCC[C@H](NO)[C@H]1F

31
C9H17FN2O2
H -0.352 -3.211 3.950
H 0.872 -2.913 0.349
C 0.899 -0.698 -0.937
H 1.463 -0.075 -2.917
H 1.462 1.673 0.437
H -1.163 3.374 0.841
C 0.323 -2.544 1.206
H 2.142 0.282 1.314
H -1.765 -0.306 -0.288
N 0.142 -3.561 2.166
H 1.662 1.174 -1.703
H 0.287 -1.521 -1.320
C -1.070 0.493 -0.013
H 0.778 1.178 1.980
H -0.229 3.280 -1.623
O -0.845 -3.213 3.127
H -0.994 0.090 -2.749
C -1.068 1.510 -1.150
C -0.039 -1.269 1.338
H -0.579 -0.973 2.228
H -0.200 -4.405 1.725
N -0.388 2.751 -0.773
H -0.322 1.655 -3.160
C 0.271 -0.164 0.356
H -2.112 1.736 -1.390
H 1.883 -1.112 -0.705
C -0.373 0.904 -2.367
O -1.319 3.597 -0.080
C 1.226 0.813 1.056
F -1.605 1.097 1.130
C 1.010 0.361 -2.027

Structure: C[C@]1(/C=C/NO)CCC[C@H](NO)[C@@H]1F

14
C4H7FOS
H 0.550 -1.571 -0.506
H 0.495 0.063 -1.203
H -1.627 -1.002 0.704
H 2.270 0.997 -0.009
H 2.630 -0.669 0.505
C 0.180 -0.551 -0.352
C 2.071 0.239 0.754
H 2.398 0.605 1.722
H -1.760 -1.186 -1.035
C -1.965 0.785 -0.353
F -3.258 0.692 -0.005
S -1.347 2.185 -0.821
C -1.325 -0.563 -0.249
O 0.689 -0.024 0.849

Structure: COCCC(F)=S

31
C13H13NO4
H 3.493 4.600 -5.168
C 1.928 2.689 -2.708
H -0.708 -4.193 3.943
H -1.266 0.450 -0.155
C 2.784 3.107 -3.862
C 2.864 4.353 -4.326
C -1.044 -3.308 3.427
C -1.972 -1.012 2.140
O -3.965 -2.635 5.320
C 0.560 0.261 -1.352
O -2.510 -4.229 5.505
H 0.149 2.217 -3.841
O 0.043 1.275 -2.066
H 1.286 0.860 -3.665
H -2.334 -0.118 1.654
N -2.950 -3.221 4.974
H 2.305 5.159 -3.868
C -0.015 -1.123 0.565
O 1.619 -0.267 -1.593
C -0.345 -2.775 2.354
C -0.796 -1.628 1.693
H 1.463 3.560 -2.246
C -2.204 -2.672 3.835
C -0.349 -0.114 -0.248
H 0.564 -3.255 2.018
C -2.682 -1.528 3.210
H 0.926 -1.624 0.363
H 2.537 2.185 -1.956
C 0.848 1.725 -3.170
H 3.359 2.324 -4.344
H -3.587 -1.065 3.568

Structure: C=CCCOC(=O)/C=C/c1ccc([N+](=O)[O-])cc1